Vibrations, calculated (gas phase, harmonic):

N#C[C@@](O)(Cc1ccc(F)cc1)C(F)F, C10H8F3NO

Vibrational wavenumbers, cm⁻¹: 36, 60, 71, 83, 128, 155, 176, 195, 261, 303, 343, 363, 400, 422, 427, 433, 462, 492, 531, 582, 609, 645, 666, 713, 764, 809, 837, 856, 873, 916, 964, 983, 1035, 1053, 1082, 1120, 1146, 1166, 1176, 1182, 1235, 1265, 1272, 1321, 1330, 1349, 1380, 1394, 1433, 1451, 1489, 1554, 1642, 1660, 2287, 3075, 3122, 3134, 3180, 3192, 3218, 3219, 3777
Zero-point energy: 103.6 kcal/mol
Entropy at 298.15 K (vibrations below 60 cm^-1 counted as 60): 486.0 J/(mol K)
Rotational constants (GHz): 1.358, 0.315, 0.286

N#C[C@@](O)(Cc1ccc(F)cc1)c1cccs1, C13H10FNOS

Vibrational wavenumbers, cm⁻¹: 26, 42, 51, 67, 108, 130, 148, 196, 212, 277, 308, 342, 355, 386, 414, 422, 430, 439, 504, 515, 538, 578, 602, 646, 658, 679, 719, 735, 764, 792, 831, 839, 853, 859, 870, 874, 926, 958, 978, 984, 1036, 1044, 1068, 1098, 1102, 1118, 1162, 1180, 1235, 1267, 1271, 1286, 1323, 1336, 1344, 1364, 1390, 1451, 1478, 1489, 1555, 1577, 1644, 1661, 2286, 3063, 3119, 3178, 3188, 3214, 3216, 3218, 3228, 3254, 3807
Zero-point energy: 124.8 kcal/mol
Entropy at 298.15 K (vibrations below 60 cm^-1 counted as 60): 515.1 J/(mol K)
Rotational constants (GHz): 0.651, 0.326, 0.265

N#C[C@@](O)(Cc1ccc(N)cc1)C1CCC1, C13H16N2O

Vibrational wavenumbers, cm⁻¹: 35, 52, 58, 82, 116, 123, 144, 185, 207, 279, 288, 296, 324, 353, 391, 400, 423, 430, 464, 504, 532, 539, 608, 612, 652, 683, 728, 752, 783, 790, 834, 842, 846, 876, 904, 922, 941, 958, 969, 976, 1000, 1031, 1034, 1053, 1092, 1118, 1135, 1147, 1190, 1202, 1211, 1237, 1244, 1260, 1263, 1265, 1283, 1290, 1309, 1318, 1349, 1362, 1368, 1420, 1473, 1479, 1484, 1491, 1519, 1560, 1631, 1658, 1676, 2278, 3049, 3066, 3070, 3073, 3081, 3104, 3123, 3135, 3146, 3167, 3174, 3184, 3192, 3573, 3677, 3770
Zero-point energy: 168.6 kcal/mol
Entropy at 298.15 K (vibrations below 60 cm^-1 counted as 60): 516.1 J/(mol K)
Rotational constants (GHz): 1.337, 0.270, 0.245

N#C[C@@](O)(Cc1ccc(N)cc1)[C@@H]1CO1, C11H12N2O2

Vibrational wavenumbers, cm⁻¹: 40, 49, 72, 100, 137, 151, 185, 226, 274, 285, 295, 355, 366, 405, 409, 420, 468, 505, 517, 552, 573, 624, 635, 652, 724, 751, 795, 831, 837, 853, 865, 910, 917, 953, 974, 994, 1035, 1067, 1086, 1095, 1109, 1138, 1148, 1167, 1174, 1201, 1239, 1264, 1297, 1309, 1347, 1351, 1360, 1394, 1446, 1473, 1480, 1529, 1561, 1633, 1658, 1676, 2281, 3055, 3106, 3131, 3151, 3163, 3173, 3181, 3198, 3233, 3569, 3672, 3736
Zero-point energy: 135.2 kcal/mol
Entropy at 298.15 K (vibrations below 60 cm^-1 counted as 60): 488.0 J/(mol K)
Rotational constants (GHz): 1.332, 0.356, 0.333

N#C[C@@](O)(Cc1ccccc1)[C@@H]1CO1, C11H11NO2

Vibrational wavenumbers, cm⁻¹: 41, 62, 76, 102, 146, 160, 217, 262, 280, 318, 382, 413, 419, 461, 484, 514, 571, 604, 628, 638, 712, 733, 778, 832, 856, 862, 911, 916, 935, 990, 995, 1008, 1020, 1051, 1068, 1089, 1101, 1111, 1144, 1167, 1174, 1176, 1202, 1235, 1265, 1297, 1338, 1351, 1366, 1394, 1446, 1482, 1490, 1529, 1534, 1633, 1654, 2282, 3058, 3110, 3131, 3151, 3167, 3184, 3192, 3201, 3210, 3233, 3740
Zero-point energy: 124.8 kcal/mol
Entropy at 298.15 K (vibrations below 60 cm^-1 counted as 60): 462.8 J/(mol K)
Rotational constants (GHz): 1.357, 0.473, 0.433

N#C[C@@](O)(Cc1ccccc1)[C@H]1CO1, C11H11NO2

Vibrational wavenumbers, cm⁻¹: 28, 50, 82, 91, 138, 170, 196, 258, 302, 305, 348, 408, 413, 437, 485, 490, 574, 628, 630, 658, 682, 714, 773, 842, 844, 861, 888, 928, 935, 990, 997, 1009, 1019, 1051, 1075, 1091, 1100, 1118, 1132, 1172, 1174, 1176, 1204, 1233, 1274, 1308, 1339, 1346, 1368, 1374, 1437, 1489, 1494, 1534, 1535, 1633, 1655, 2287, 3064, 3118, 3126, 3142, 3168, 3182, 3190, 3199, 3210, 3227, 3788
Zero-point energy: 124.6 kcal/mol
Entropy at 298.15 K (vibrations below 60 cm^-1 counted as 60): 465.2 J/(mol K)
Rotational constants (GHz): 1.196, 0.504, 0.471